# Tautomers (computed, gas phase, 298.15 K, from a machine-learned potential, ±1.9 kJ/mol)

tautomer A: tautomer B | ΔH (A to B) (kJ/mol) | ΔG (A to B) (kJ/mol)
C=C(O)Oc1cc(C(C)(C)C)c(C2CC2)o1: CC(=O)Oc1cc(C(C)(C)C)c(C2CC2)o1 | -99 | -101
C=C1C=CC(C(=O)CC=O)C=C1: Cc1ccc(C(=O)CC=O)cc1 | -129 | -131
Cc1ccc(C(O)=CC=O)cc1: Cc1ccc(C(=O)CC=O)cc1 | 16 | 11
C=C1C=CC(C(=O)C=CO)C=C1: Cc1ccc(C(=O)CC=O)cc1 | -109 | -116
C=c1ccc(=C(O)CC=O)cc1: Cc1ccc(C(=O)CC=O)cc1 | -117 | -123
O=C1CC=CC=C1B(O)O: O=C1C=CC=CC1B(O)O | 7 | 9
OB(O)c1ccccc1O: O=C1C=CC=CC1B(O)O | 74 | 73
CN(C)CN=C(O)CC#N: CN(C)CNC(=O)CC#N | -45 | -48
CN(C)CNC(O)=CC#N: CN(C)CNC(=O)CC#N | -67 | -67
OC=CC(CF)CCCl: O=CCC(CF)CCCl | -32 | -33
C=C(C)C1=C(O)OC1: C=C(C)C1COC1=O | -110 | -108